## Computed tautomeric equilibria (gas phase, 298.15 K, ±2 kJ/mol)

| tautomer A | tautomer B | ΔH (A to B) (kJ/mol) | ΔG (A to B) (kJ/mol) | B at equilibrium (%) |
| --- | --- | --- | --- | --- |
| C=CC1CCN(C=O)C(=O)C1 | C=CC1C=C(O)N(C=O)CC1 | 64 | 65 | <1 |
| C=CC1CCN(CN)C(=O)C1 | C=CC1C=C(O)N(CN)CC1 | 101 | 102 | <1 |